# Computed vibrations (gas phase, harmonic)

## N#Cc1ccc(-c2ncccc2CCl)cc1, C13H9ClN2

Vibrational wavenumbers, cm⁻¹: 50, 54, 72, 89, 113, 151, 168, 235, 259, 297, 344, 395, 413, 470, 497, 529, 537, 558, 581, 602, 654, 681, 723, 743, 792, 798, 827, 857, 861, 871, 925, 971, 985, 1001, 1003, 1036, 1054, 1084, 1124, 1133, 1170, 1201, 1216, 1224, 1271, 1288, 1303, 1311, 1330, 1342, 1433, 1476, 1487, 1499, 1549, 1600, 1618, 1637, 1660, 2280, 3104, 3171, 3178, 3182, 3195, 3202, 3211, 3215, 3216
Zero-point energy: 117.4 kcal/mol
Entropy at 298.15 K (vibrations below 60 cm^-1 counted as 60): 485.2 J/(mol K)
Rotational constants (GHz): 0.837, 0.287, 0.222

## N#Cc1cccnc1-c1ccc(F)cc1, C12H7FN2

Vibrational wavenumbers, cm⁻¹: 50, 65, 99, 139, 157, 212, 281, 302, 379, 388, 423, 426, 491, 511, 543, 578, 580, 601, 644, 681, 729, 790, 810, 818, 830, 849, 861, 966, 977, 983, 1004, 1032, 1050, 1080, 1118, 1130, 1181, 1202, 1246, 1271, 1274, 1316, 1328, 1339, 1437, 1468, 1483, 1557, 1602, 1628, 1642, 1658, 2277, 3179, 3204, 3208, 3209, 3222, 3222, 3223
Zero-point energy: 100.0 kcal/mol
Entropy at 298.15 K (vibrations below 60 cm^-1 counted as 60): 446.4 J/(mol K)
Rotational constants (GHz): 1.289, 0.381, 0.304